# Computed isomers (gas phase, 298.15 K, machine-learned potential, ±1 kJ/mol)

## C10H12O2

isomer: ΔH relative to the lowest isomer listed (kJ/mol)
CC#C/C=C(\C(=O)OC)C1CC1: 10.2
CC#C/C=C(/C(=O)OC)C1CC1: 0.0

## C12H13NS

C=C[C@@H](N/C=C/C#CC)c1cccs1: 10.2
C=C[C@@H](N/C=C\C#CC)c1cccs1: 0.0

## C13H11NO2

C#C[C@@H]1C(=O)NC(=O)[C@@H]1Cc1ccccc1: 7.6
C#C[C@@H]1C(=O)NC(=O)[C@H]1Cc1ccccc1: 0.0

## C7H12OS2

CS[C@@H]1CCS[C@@H]1C(C)=O: 5.7
CS[C@@H]1CCS[C@H]1C(C)=O: 0.0